**Computed bond lengths and angles (isolated molecules, atoms numbered as in the SMILES, hydrogens last)**

O=CCOC=O:

| bond | length (Å) |
| --- | --- |
| O1=C2 | 1.201 |
| C2-C3 | 1.510 |
| C3-O4 | 1.416 |
| O4-C5 | 1.344 |
| C5=O6 | 1.197 |
| C2-H7 | 1.104 |
| C3-H8 | 1.089 |
| C3-H9 | 1.091 |
| C5-H10 | 1.091 |

| angle | value (degrees) |
| --- | --- |
| O1-C2-C3 | 124.0 |
| C2-C3-O4 | 112.1 |
| C3-O4-C5 | 114.1 |
| O4-C5-O6 | 125.2 |

CN(C)[C@H]1CCCC[C@H](S[C@@H]2CCCOCC2)C1:

| bond | length (Å) |
| --- | --- |
| C1-N2 | 1.452 |
| N2-C3 | 1.450 |
| N2-C4 | 1.469 |
| C4-C5 | 1.537 |
| C5-C6 | 1.528 |
| C6-C7 | 1.524 |
| C7-C8 | 1.529 |
| C8-C9 | 1.530 |
| C9-S10 | 1.818 |
| S10-C11 | 1.819 |
| C11-C12 | 1.532 |
| C12-C13 | 1.529 |
| C13-C14 | 1.526 |
| C14-O15 | 1.415 |
| O15-C16 | 1.415 |
| C16-C17 | 1.522 |
| C9-C18 | 1.531 |
| C18-C4 | 1.531 |
| C17-C11 | 1.524 |
| C1-H19 | 1.100 |
| C1-H20 | 1.088 |
| C1-H21 | 1.089 |
| C3-H22 | 1.090 |
| C3-H23 | 1.089 |
| C3-H24 | 1.101 |
| C4-H25 | 1.094 |
| C5-H26 | 1.094 |
| C5-H27 | 1.092 |
| C6-H28 | 1.092 |
| C6-H29 | 1.095 |
| C7-H30 | 1.095 |
| C7-H31 | 1.092 |
| C8-H32 | 1.094 |
| C8-H33 | 1.091 |
| C9-H34 | 1.092 |
| C11-H35 | 1.094 |
| C12-H36 | 1.091 |
| C12-H37 | 1.092 |
| C13-H38 | 1.091 |
| C13-H39 | 1.092 |
| C14-H40 | 1.089 |
| C14-H41 | 1.096 |
| C16-H42 | 1.090 |
| C16-H43 | 1.096 |
| C17-H44 | 1.093 |
| C17-H45 | 1.092 |
| C18-H46 | 1.090 |
| C18-H47 | 1.092 |

| angle | value (degrees) |
| --- | --- |
| C1-N2-C3 | 109.9 |
| C1-N2-C4 | 113.9 |
| C3-N2-C4 | 112.2 |
| N2-C4-C5 | 114.5 |
| N2-C4-C18 | 108.2 |
| C5-C4-C18 | 114.6 |
| C4-C5-C6 | 112.8 |
| C5-C6-C7 | 115.5 |
| C6-C7-C8 | 115.9 |
| C7-C8-C9 | 112.7 |
| C8-C9-S10 | 112.7 |
| C8-C9-C18 | 115.1 |
| S10-C9-C18 | 104.4 |
| C9-S10-C11 | 103.9 |

CN(C)[C@H]1CCCC[C@@H](S[C@@H]2CCCOCC2)C1:

| bond | length (Å) |
| --- | --- |
| C1-N2 | 1.455 |
| N2-C3 | 1.456 |
| N2-C4 | 1.471 |
| C4-C5 | 1.527 |
| C5-C6 | 1.530 |
| C6-C7 | 1.526 |
| C7-C8 | 1.525 |
| C8-C9 | 1.533 |
| C9-S10 | 1.822 |
| S10-C11 | 1.819 |
| C11-C12 | 1.532 |
| C12-C13 | 1.529 |
| C13-C14 | 1.526 |
| C14-O15 | 1.414 |
| O15-C16 | 1.415 |
| C16-C17 | 1.521 |
| C9-C18 | 1.531 |
| C18-C4 | 1.540 |
| C17-C11 | 1.523 |
| C1-H19 | 1.086 |
| C1-H20 | 1.088 |
| C1-H21 | 1.102 |
| C3-H22 | 1.088 |
| C3-H23 | 1.085 |
| C3-H24 | 1.103 |
| C4-H25 | 1.107 |
| C5-H26 | 1.088 |
| C5-H27 | 1.092 |
| C6-H28 | 1.093 |
| C6-H29 | 1.091 |
| C7-H30 | 1.092 |
| C7-H31 | 1.094 |
| C8-H32 | 1.093 |
| C8-H33 | 1.092 |
| C9-H34 | 1.091 |
| C11-H35 | 1.094 |
| C12-H36 | 1.092 |
| C12-H37 | 1.092 |
| C13-H38 | 1.092 |
| C13-H39 | 1.091 |
| C14-H40 | 1.096 |
| C14-H41 | 1.089 |
| C16-H42 | 1.090 |
| C16-H43 | 1.096 |
| C17-H44 | 1.092 |
| C17-H45 | 1.093 |
| C18-H46 | 1.089 |
| C18-H47 | 1.093 |

| angle | value (degrees) |
| --- | --- |
| C1-N2-C3 | 108.1 |
| C1-N2-C4 | 112.3 |
| C3-N2-C4 | 111.0 |
| N2-C4-C5 | 111.7 |
| N2-C4-C18 | 108.8 |
| C5-C4-C18 | 112.7 |
| C4-C5-C6 | 114.8 |
| C5-C6-C7 | 112.3 |
| C6-C7-C8 | 115.5 |
| C7-C8-C9 | 115.4 |
| C8-C9-S10 | 104.7 |
| C8-C9-C18 | 112.4 |
| S10-C9-C18 | 111.1 |
| C9-S10-C11 | 103.9 |

NCc1cc([C@H](O)Sc2nc(C(F)(F)F)ns2)c(O)c2nnsc12:

| bond | length (Å) |
| --- | --- |
| N1-C2 | 1.461 |
| C2-C3 | 1.507 |
| C3:C4 | 1.383 |
| C4:C5 | 1.411 |
| C5-C6 | 1.497 |
| C6-O7 | 1.383 |
| C6-S8 | 1.866 |
| S8-C9 | 1.730 |
| C9:N10 | 1.317 |
| N10:C11 | 1.362 |
| C11-C12 | 1.509 |
| C12-F13 | 1.335 |
| C12-F14 | 1.334 |
| C12-F15 | 1.322 |
| C11:N16 | 1.304 |
| N16:S17 | 1.650 |
| C5:C18 | 1.381 |
| C18-O19 | 1.349 |
| C18:C20 | 1.405 |
| C20:N21 | 1.372 |
| N21:N22 | 1.273 |
| N22:S23 | 1.713 |
| S23:C24 | 1.711 |
| C24:C3 | 1.406 |
| S17:C9 | 1.723 |
| C24:C20 | 1.397 |
| N1-H25 | 1.012 |
| N1-H26 | 1.012 |
| C2-H27 | 1.092 |
| C2-H28 | 1.089 |
| C4-H29 | 1.082 |
| C6-H30 | 1.090 |
| O7-H31 | 0.968 |
| O19-H32 | 0.965 |

| angle | value (degrees) |
| --- | --- |
| N1-C2-C3 | 115.5 |
| C2-C3-C4 | 122.4 |
| C2-C3-C24 | 121.6 |
| C4-C3-C24 | 115.9 |
| C3-C4-C5 | 123.5 |
| C4-C5-C6 | 120.4 |
| C4-C5-C18 | 119.8 |
| C6-C5-C18 | 119.8 |
| C5-C6-O7 | 110.5 |
| C5-C6-S8 | 105.5 |
| O7-C6-S8 | 112.3 |
| C6-S8-C9 | 97.9 |
| S8-C9-N10 | 125.0 |
| S8-C9-S17 | 123.8 |

N#Cc1nc(O)cs1:

| bond | length (Å) |
| --- | --- |
| N1#C2 | 1.158 |
| C2-C3 | 1.425 |
| C3:N4 | 1.313 |
| N4:C5 | 1.356 |
| C5-O6 | 1.343 |
| C5:C7 | 1.370 |
| C7:S8 | 1.703 |
| S8:C3 | 1.712 |
| O6-H9 | 0.962 |
| C7-H10 | 1.075 |

| angle | value (degrees) |
| --- | --- |
| N1-C2-C3 | 178.0 |
| C2-C3-N4 | 123.5 |
| C2-C3-S8 | 121.1 |
| N4-C3-S8 | 115.4 |
| C3-N4-C5 | 109.4 |
| N4-C5-O6 | 119.7 |
| N4-C5-C7 | 116.5 |
| O6-C5-C7 | 123.8 |
| C5-C7-S8 | 109.2 |
| C7-S8-C3 | 89.5 |